# Bonds broken and formed (calculated, gas phase, 298.15 K, bond dissociation enthalpies in kJ/mol, ±2 kJ/mol)

C=Cc1cnc(-c2ccccc2)nc1 + BrBr (bromine) -> C=CBr + Brc1cnc(-c2ccccc2)nc1
Broken: C-C in C=Cc1cnc(-c2ccccc2)nc1 493.9, Br-Br in BrBr (bromine) 192.5
Formed: C-Br in C=CBr 333.9, C-Br in Brc1cnc(-c2ccccc2)nc1 345.8
ΔH = 686.4 - 679.7 = 6.7 kJ/mol

C=Cc1cnc(C(C)=O)nc1 + N (ammonia) -> CC(=O)c1ncc(N)cn1 + C=C (ethylene)
Broken: C-C in C=Cc1cnc(C(C)=O)nc1 493.1, N-H in N (ammonia) 448.6
Formed: C-N in CC(=O)c1ncc(N)cn1 445.9, C-H in C=C (ethylene) 462.1
ΔH = 941.7 - 908.0 = 33.7 kJ/mol